One bond to hydrogen stretched or pressed, computed positions (Å) and forces (meV/Å, ±9). Atoms in the order of the SMILES, hydrogens last

molecule	bond	relaxed length (Å)	length (Å)	force on H, away from its neighbour (meV/Å)	energy above the relaxed shape (meV)
CCC(=C=O)C[N+](=O)[O-]	C2–H13	1.092	1.310	-3822	510

## CCC(=C=O)C[N+](=O)[O-]

Positions:
C1 1.953 0.134 1.111
C2 0.891 0.629 0.143
C3 -0.059 -0.457 -0.307
C4 0.059 -1.694 0.139
O5 0.184 -2.786 0.511
C6 -1.204 -0.146 -1.210
N7 -2.274 0.587 -0.440
O8 -2.179 1.804 -0.382
O9 -3.133 -0.087 0.104
H10 2.611 0.949 1.404
H11 2.566 -0.647 0.661
H12 1.499 -0.271 2.016
H13 0.193 1.589 0.697
H14 1.363 1.060 -0.743
H15 -0.906 0.533 -2.005
H16 -1.682 -1.034 -1.608

Forces:
C1 -142 152 106
C2 -1802 2240 1427
C3 20 236 88
C4 -16 37 26
O5 14 -32 5
C6 24 23 -33
N7 -19 7 2
O8 -15 -8 -14
O9 12 -5 11
H10 4 -7 -2
H11 -9 -16 -50
H12 23 5 -22
H13 2047 -2779 -1642
H14 -133 162 96
H15 0 -4 9
H16 -9 -8 -5